Conformers of C=CCC(=O)O[C@@H](C=C)OC, calculated (gas phase, atoms numbered as in the SMILES, hydrogens last, ±0.1 kcal/mol):

| conformer | shape | relative energy (kcal/mol) |
| --- | --- | --- |
| 1 | C1-C2-C3-C4 129°; C2-C3-C4-O5 15°; C3-C4-O6-C7 -178°; C4-O6-C7-C8 135°; O6-C7-C8-C9 -116° | 0.00 |
| 2 | C1-C2-C3-C4 128°; C2-C3-C4-O5 10°; C3-C4-O6-C7 -180°; C4-O6-C7-C8 136°; O6-C7-C8-C9 128° | 0.17 |
| 3 | C1-C2-C3-C4 -128°; C2-C3-C4-O5 -16°; C3-C4-O6-C7 178°; C4-O6-C7-C8 138°; O6-C7-C8-C9 128° | 0.23 |
| 4 | C1-C2-C3-C4 130°; C2-C3-C4-O5 21°; C3-C4-O6-C7 -180°; C4-O6-C7-C8 84°; O6-C7-C8-C9 122° | 0.42 |
| 5 | C1-C2-C3-C4 129°; C2-C3-C4-O5 23°; C3-C4-O6-C7 -178°; C4-O6-C7-C8 136°; O6-C7-C8-C9 -12° | 0.43 |